Bond lengths and angles, computed (isolated molecules, atoms numbered as in the SMILES, hydrogens last)

O=C1[C@@H](Cc2ccccc2)CC[C@H]1c1ccco1:

bond: length (Å)
O1=C2: 1.205
C2-C3: 1.527
C3-C4: 1.534
C4-C5: 1.506
C5:C6: 1.397
C6:C7: 1.390
C7:C8: 1.391
C8:C9: 1.390
C9:C10: 1.391
C3-C11: 1.529
C11-C12: 1.537
C12-C13: 1.529
C13-C14: 1.492
C14:C15: 1.359
C15:C16: 1.432
C16:C17: 1.353
C17:O18: 1.360
C13-C2: 1.536
O18:C14: 1.361
C10:C5: 1.395
C3-H19: 1.096
C4-H20: 1.091
C4-H21: 1.091
C6-H22: 1.082
C7-H23: 1.081
C8-H24: 1.081
C9-H25: 1.081
C10-H26: 1.083
C11-H27: 1.090
C11-H28: 1.089
C12-H29: 1.088
C12-H30: 1.091
C13-H31: 1.090
C15-H32: 1.075
C16-H33: 1.075
C17-H34: 1.074

angle: value (degrees)
O1-C2-C3: 125.1
O1-C2-C13: 125.6
C3-C2-C13: 109.3
C2-C3-C4: 112.4
C2-C3-C11: 104.7
C4-C3-C11: 117.2
C3-C4-C5: 113.2
C4-C5-C6: 120.7
C4-C5-C10: 120.8
C6-C5-C10: 118.5
C5-C6-C7: 120.6
C6-C7-C8: 120.3
C7-C8-C9: 119.6
C8-C9-C10: 120.0

O=C1[C@@H](Cc2ccccc2)CC[C@@H]1c1cccs1:

bond: length (Å)
O1=C2: 1.204
C2-C3: 1.526
C3-C4: 1.531
C4-C5: 1.506
C5:C6: 1.395
C6:C7: 1.391
C7:C8: 1.391
C8:C9: 1.391
C9:C10: 1.391
C3-C11: 1.529
C11-C12: 1.531
C12-C13: 1.531
C13-C14: 1.489
C14:C15: 1.367
C15:C16: 1.422
C16:C17: 1.364
C17:S18: 1.712
C13-C2: 1.536
S18:C14: 1.723
C10:C5: 1.397
C3-H19: 1.097
C4-H20: 1.091
C4-H21: 1.091
C6-H22: 1.083
C7-H23: 1.081
C8-H24: 1.081
C9-H25: 1.081
C10-H26: 1.082
C11-H27: 1.092
C11-H28: 1.089
C12-H29: 1.088
C12-H30: 1.093
C13-H31: 1.097
C15-H32: 1.080
C16-H33: 1.079
C17-H34: 1.077

angle: value (degrees)
O1-C2-C3: 125.6
O1-C2-C13: 125.6
C3-C2-C13: 108.9
C2-C3-C4: 113.1
C2-C3-C11: 104.0
C4-C3-C11: 117.8
C3-C4-C5: 113.4
C4-C5-C6: 120.7
C4-C5-C10: 120.8
C6-C5-C10: 118.5
C5-C6-C7: 121.0
C6-C7-C8: 120.0
C7-C8-C9: 119.6
C8-C9-C10: 120.3

O=C1[C@@H](B(O)O)CC[C@@H]1Cl:

bond: length (Å)
O1=C2: 1.210
C2-C3: 1.511
C3-B4: 1.593
B4-O5: 1.359
B4-O6: 1.355
C3-C7: 1.536
C7-C8: 1.536
C8-C9: 1.517
C9-Cl10: 1.793
C9-C2: 1.526
C3-H11: 1.095
O5-H12: 0.960
O6-H13: 0.966
C7-H14: 1.089
C7-H15: 1.086
C8-H16: 1.087
C8-H17: 1.094
C9-H18: 1.084

angle: value (degrees)
O1-C2-C3: 126.2
O1-C2-C9: 124.9
C3-C2-C9: 108.7
C2-C3-B4: 110.0
C2-C3-C7: 105.5
B4-C3-C7: 117.1
C3-B4-O5: 118.3
C3-B4-O6: 121.6
O5-B4-O6: 120.1
C3-C7-C8: 104.1
C7-C8-C9: 104.3
C8-C9-Cl10: 110.9
C8-C9-C2: 103.1
Cl10-C9-C2: 106.0

O=C1[C@@H](Cl)CC[C@H]1B(O)O:

bond: length (Å)
O1=C2: 1.210
C2-C3: 1.529
C3-Cl4: 1.794
C3-C5: 1.517
C5-C6: 1.536
C6-C7: 1.534
C7-B8: 1.587
B8-O9: 1.355
B8-O10: 1.359
C7-C2: 1.511
C3-H11: 1.084
C5-H12: 1.087
C5-H13: 1.093
C6-H14: 1.087
C6-H15: 1.089
C7-H16: 1.099
O9-H17: 0.966
O10-H18: 0.960

angle: value (degrees)
O1-C2-C3: 125.0
O1-C2-C7: 126.2
C3-C2-C7: 108.7
C2-C3-Cl4: 105.5
C2-C3-C5: 103.7
Cl4-C3-C5: 110.8
C3-C5-C6: 104.1
C5-C6-C7: 104.2
C6-C7-B8: 118.9
C6-C7-C2: 105.2
B8-C7-C2: 112.2
C7-B8-O9: 121.6
C7-B8-O10: 118.1
O9-B8-O10: 120.3